Acidities, computed (isolated molecules, 298.15 K, ±2 kJ/mol)

COC(=O)c1ccc(CN)cn1

ion formed: atom | deprotonation enthalpy (kJ/mol)
COC(=O)c1ccc(C[NH-])cn1: N | 1594

CN(C)C1CCN(N)CC1

CN(C)C1CCN([NH-])CC1: N | 1634

N#CCC1COOC1

N#C[CH-]C1COOC1: C | 1521

N#CC1CC(=O)N(Cc2ccccc2)C1

N#CC1[CH-]C(=O)N(Cc2ccccc2)C1: C | 1499
N#C[C-]1CC(=O)N(Cc2ccccc2)C1: C | 1517